Calculated effects of one substituent (gas phase, 298.15 K, from a machine-learned potential, ±0.6 kcal/mol):

Bond dissociation enthalpy:

substituent,molecule,product,bond dissociation enthalpy (kcal/mol)
dimethylamino,CN(C)C1=NOCC1,CN(C)C1=NO[CH]C1 + [H],92.4
methyl,CC1=NOCC1,CC1=NO[CH]C1 + [H],92.9
ethyl,CCC1=NOCC1,CCC1=NO[CH]C1 + [H],92.9
4-methoxyphenyl,COc1ccc(C2=NOCC2)cc1,COc1ccc(C2=NO[CH]C2)cc1 + [H],93.0
phenyl,c1ccc(C2=NOCC2)cc1,[CH]1CC(c2ccccc2)=NO1 + [H],93.1
4-cyanophenyl,N#Cc1ccc(C2=NOCC2)cc1,N#Cc1ccc(C2=NO[CH]C2)cc1 + [H],93.3
methoxycarbonyl,COC(=O)C1=NOCC1,COC(=O)C1=NO[CH]C1 + [H],93.8
carbamoyl,NC(=O)C1=NOCC1,NC(=O)C1=NO[CH]C1 + [H],93.9

substituent,molecule,product,bond dissociation enthalpy (kcal/mol)
dimethylamino,CSCC(=O)c1cccc(N(C)C)c1,[CH2]SC + CN(C)c1cccc([C]=O)c1,76.4
cyclopropyl,CSCC(=O)c1cccc(C2CC2)c1,[CH2]SC + O=[C]c1cccc(C2CC2)c1,76.5
aminomethyl,CSCC(=O)c1cccc(CN)c1,[CH2]SC + NCc1cccc([C]=O)c1,76.5
tert-butyl,CSCC(=O)c1cccc(C(C)(C)C)c1,[CH2]SC + CC(C)(C)c1cccc([C]=O)c1,76.5
methylthio,CSCC(=O)c1cccc(SC)c1,[CH2]SC + CSc1cccc([C]=O)c1,76.7
acetamido,CSCC(=O)c1cccc(NC(C)=O)c1,[CH2]SC + CC(=O)Nc1cccc([C]=O)c1,76.9
carboxy,CSCC(=O)c1cccc(C(=O)O)c1,[CH2]SC + O=[C]c1cccc(C(=O)O)c1,77.2
trifluoromethyl,CSCC(=O)c1cccc(C(F)(F)F)c1,[CH2]SC + O=[C]c1cccc(C(F)(F)F)c1,77.3

Deprotonation enthalpy:

substituent,molecule,product,deprotonation enthalpy (kcal/mol)
trifluoromethyl,CSC(CO)CC(F)(F)F,CSC(C[O-])CC(F)(F)F,362.0
chloromethyl,CSC(CO)CCCl,CSC(C[O-])CCCl,364.9
propynyl,CC#CCC(CO)SC,CC#CCC(C[O-])SC,368.5
ethyl,CCCC(CO)SC,CCCC(C[O-])SC,369.6
cyclobutyl,CSC(CO)CC1CCC1,CSC(C[O-])CC1CCC1,369.9
H,CSC(C)CO,CSC(C)C[O-],370.8